Conformers, computed (isolated molecules, atoms numbered as in the SMILES, hydrogens last, from a machine-learned potential, ±0.004 eV)

NC[C@H]1C(=O)NC(=O)[C@H]1F:

{"conformer": "1", "shape": "H11-N1-C2-C3 153°; N1-C2-C3-C4 -59°", "delta_e_ev": 0.000}
{"conformer": "2", "shape": "H11-N1-C2-C3 81°; N1-C2-C3-C4 178°", "delta_e_ev": 0.056}
{"conformer": "3", "shape": "H11-N1-C2-C3 162°; N1-C2-C3-C4 171°", "delta_e_ev": 0.100}
{"conformer": "4", "shape": "H11-N1-C2-C3 63°; N1-C2-C3-C4 68°", "delta_e_ev": 0.104}

NC[C@H]1C(=O)NC(=O)[C@@H]1F:

{"conformer": "1", "shape": "H11-N1-C2-C3 -161°; N1-C2-C3-C4 -56°", "delta_e_ev": 0.000}
{"conformer": "2", "shape": "H11-N1-C2-C3 176°; N1-C2-C3-C4 71°", "delta_e_ev": 0.080}
{"conformer": "3", "shape": "H11-N1-C2-C3 -68°; N1-C2-C3-C4 -177°", "delta_e_ev": 0.104}
{"conformer": "4", "shape": "H11-N1-C2-C3 -62°; N1-C2-C3-C4 -56°", "delta_e_ev": 0.105}

C=Cc1ncc(C(=O)O)nn1:

{"conformer": "1", "shape": "C1-C2-C3-N4 0°; C5-C6-C7-O8 0°; C6-C7-O9-H16 0°; hydrogen bond O9-H···N10 2.03 Å", "delta_e_ev": 0.000}
{"conformer": "2", "shape": "C1-C2-C3-N4 0°; C5-C6-C7-O8 1°; C6-C7-O9-H16 180°", "delta_e_ev": 0.113}
{"conformer": "3", "shape": "C1-C2-C3-N4 0°; C5-C6-C7-O8 -179°; C6-C7-O9-H16 -180°", "delta_e_ev": 0.177}

C[C@H](NC(=O)Nc1nc2c(o1)CCO2)[C@H]1CCC[C@H]1S(C)(=O)=O:

{"conformer": "1", "shape": "C1-C2-N3-C4 -67°; C2-N3-C4-O5 0°; N3-C4-N6-C7 0°; C4-N6-C7-N8 0°; C1-C2-C15-C16 172°; hydrogen bond N3-H···N8 1.96 Å", "delta_e_ev": 0.000}
{"conformer": "2", "shape": "C1-C2-N3-C4 -67°; C2-N3-C4-O5 -3°; N3-C4-N6-C7 -2°; C4-N6-C7-N8 1°; C1-C2-C15-C16 173°; hydrogen bond N3-H···N8 1.97 Å", "delta_e_ev": 0.001}
{"conformer": "3", "shape": "C1-C2-N3-C4 132°; C2-N3-C4-O5 5°; N3-C4-N6-C7 3°; C4-N6-C7-N8 -4°; C1-C2-C15-C16 152°; hydrogen bond N3-H···N8 1.97 Å", "delta_e_ev": 0.048}
{"conformer": "4", "shape": "C1-C2-N3-C4 -67°; C2-N3-C4-O5 -2°; N3-C4-N6-C7 3°; C4-N6-C7-N8 -3°; C1-C2-C15-C16 170°; hydrogen bond N3-H···N8 1.96 Å", "delta_e_ev": 0.071}
{"conformer": "5", "shape": "C1-C2-N3-C4 84°; C2-N3-C4-O5 0°; N3-C4-N6-C7 -3°; C4-N6-C7-N8 3°; C1-C2-C15-C16 81°; hydrogen bond N3-H···N8 1.98 Å", "delta_e_ev": 0.108}

C[C@H](NC(=O)Nc1nc2c(o1)CCO2)[C@@H]1CCC[C@@H]1S(C)(=O)=O:

{"conformer": "1", "shape": "C1-C2-N3-C4 138°; C2-N3-C4-O5 0°; N3-C4-N6-C7 -1°; C4-N6-C7-N8 11°; C1-C2-C15-C16 177°; hydrogen bond N3-H···O22 2.22 Å; hydrogen bond N3-H···N8 2.04 Å", "delta_e_ev": 0.000}
{"conformer": "2", "shape": "C1-C2-N3-C4 162°; C2-N3-C4-O5 3°; N3-C4-N6-C7 2°; C4-N6-C7-N8 -3°; C1-C2-C15-C16 30°; hydrogen bond N3-H···N8 1.99 Å", "delta_e_ev": 0.018}
{"conformer": "3", "shape": "C1-C2-N3-C4 133°; C2-N3-C4-O5 1°; N3-C4-N6-C7 -5°; C4-N6-C7-N8 -169°; C1-C2-C15-C16 -177°; hydrogen bond N3-H···O23 2.12 Å", "delta_e_ev": 0.062}
{"conformer": "4", "shape": "C1-C2-N3-C4 81°; C2-N3-C4-O5 0°; N3-C4-N6-C7 -2°; C4-N6-C7-N8 3°; C1-C2-C15-C16 -39°; hydrogen bond N3-H···N8 1.99 Å", "delta_e_ev": 0.064}
{"conformer": "5", "shape": "C1-C2-N3-C4 157°; C2-N3-C4-O5 -1°; N3-C4-N6-C7 7°; C4-N6-C7-N8 172°; C1-C2-C15-C16 47°", "delta_e_ev": 0.089}

C=C(C)COCc1cccs1:

{"conformer": "1", "shape": "C1-C2-C4-O5 126°; C2-C4-O5-C6 -65°; C4-O5-C6-C7 -64°; O5-C6-C7-C8 120°", "delta_e_ev": 0.000}
{"conformer": "2", "shape": "C1-C2-C4-O5 -127°; C2-C4-O5-C6 -172°; C4-O5-C6-C7 67°; O5-C6-C7-C8 -125°", "delta_e_ev": 0.035}
{"conformer": "3", "shape": "C1-C2-C4-O5 -126°; C2-C4-O5-C6 -174°; C4-O5-C6-C7 -65°; O5-C6-C7-C8 124°", "delta_e_ev": 0.045}
{"conformer": "4", "shape": "C1-C2-C4-O5 0°; C2-C4-O5-C6 -180°; C4-O5-C6-C7 66°; O5-C6-C7-C8 -124°", "delta_e_ev": 0.048}
{"conformer": "5", "shape": "C1-C2-C4-O5 125°; C2-C4-O5-C6 176°; C4-O5-C6-C7 68°; O5-C6-C7-C8 49°", "delta_e_ev": 0.077}